Bonds broken and formed (calculated, gas phase, 298.15 K, bond dissociation enthalpies in kcal/mol, ±0.5 kcal/mol):

CCC(C)CCC(N)=O + ammonia (N) → CC(N)CCC(N)=O + ethane (CC)
Broken: C-C in CCC(C)CCC(N)=O 86.8, N-H in ammonia (N) 107.2
Formed: C-N in CC(N)CCC(N)=O 87.5, C-H in ethane (CC) 101.0
ΔH = 194.0 - 188.5 = 5.5 kcal/mol

COCNCCN + chlorine (ClCl) → NCl + COCNCCCl
Broken: N-C in COCNCCN 87.1, Cl-Cl in chlorine (ClCl) 57.8
Formed: N-Cl in NCl 61.3, C-Cl in COCNCCCl 84.5
ΔH = 144.9 - 145.8 = -0.9 kcal/mol

NCc1cc2ccc(O)cc2o1 + hydrogen chloride (Cl) → Oc1ccc2cc(Cl)oc2c1 + methylamine (CN)
Broken: C-C in NCc1cc2ccc(O)cc2o1 105.3, Cl-H in hydrogen chloride (Cl) 103.0
Formed: C-Cl in Oc1ccc2cc(Cl)oc2c1 101.4, C-H in methylamine (CN) 92.7
ΔH = 208.3 - 194.1 = 14.2 kcal/mol